Calculated geometry (isolated molecules, Å, at the energy minimum):

21
C7H9NO2S2
C -0.309 -2.937 1.512
S 0.419 1.932 -1.656
H -0.215 -3.056 3.708
C -0.521 0.675 0.507
H 2.656 1.951 -2.234
N -0.414 0.662 -0.963
H 2.351 0.892 -0.829
C -0.274 -2.483 2.799
H -0.417 -2.013 -0.507
O -0.148 2.139 -2.947
H -1.961 2.090 -0.368
C 2.003 1.190 -1.814
H -2.477 0.322 -0.488
H 1.921 0.338 -2.480
H -0.278 -3.984 1.252
S -0.332 -0.773 2.866
C -0.385 -1.881 0.563
H -0.040 1.509 1.002
C -0.406 -0.648 1.153
C -1.689 1.043 -0.333
O 0.517 3.034 -0.744

Structure: CS(=O)(=O)[N@]1C[C@H]1c1cccs1

25
C7H15NOS
C -0.149 1.761 -1.781
H 1.414 -1.133 -0.723
S 0.109 -0.345 2.874
H 1.419 -2.055 1.862
H 2.080 0.506 -0.810
H 1.566 -0.327 -2.285
H -0.943 -1.318 0.917
H 2.129 -0.418 1.614
C 1.338 -0.171 -1.231
C -0.685 -0.324 1.268
H -2.097 -0.156 -1.618
H -1.058 -1.525 -1.191
C -1.568 0.818 0.934
H -2.422 0.602 0.306
H -1.139 2.197 -1.647
H 0.030 1.641 -2.849
H 2.262 -1.231 3.200
C -0.058 0.415 -1.074
H -0.849 -0.698 -2.725
H 0.588 2.450 -1.374
C 1.644 -1.091 2.317
H -1.700 1.616 1.652
O -0.599 -1.375 3.672
C -1.083 -0.548 -1.672
N -0.230 0.709 0.367

Structure: C[S@](=O)[C@H]1C[N@]1C(C)(C)C

16
C4H8ClNOS
H -0.364 1.824 1.479
C -0.872 0.915 1.190
H -1.513 -0.098 -0.675
C -0.698 0.442 -0.205
S 0.255 1.478 -1.332
H 1.867 -0.218 -1.001
H -0.011 -1.671 2.295
C 1.351 0.167 -1.878
N 0.027 -0.186 0.873
C -0.292 -1.518 1.259
H 0.221 -2.220 0.610
H 0.768 -0.609 -2.373
O 1.067 2.394 -0.501
H 2.055 0.610 -2.577
H -1.812 0.677 1.669
Cl -2.050 -1.988 1.167

Structure: C[S@](=O)[C@@H]1C[N@@]1CCl

26
C10H13NOS
C 0.728 0.972 0.486
H -2.089 3.059 2.139
H -2.764 -2.040 0.001
H -0.983 1.242 3.405
H 0.803 -0.096 2.342
H 0.412 2.215 -1.233
C 0.327 0.708 1.796
H 1.776 -3.005 -1.474
H 2.111 0.575 -1.100
C -1.827 -1.526 -0.196
O -0.629 -3.682 -1.129
H -1.144 -1.612 0.645
C 0.104 1.999 -0.217
C 1.735 -1.931 -1.584
C -0.681 1.455 2.390
C -1.304 2.478 1.678
C 1.764 0.105 -0.170
H -2.008 -0.480 -0.443
H 2.628 -0.028 0.482
H -1.385 3.546 -0.182
C -0.909 2.751 0.374
N 1.200 -1.223 -0.423
S -1.062 -2.345 -1.597
H 0.265 -0.389 -2.217
C 0.401 -1.292 -1.629
H 2.531 -1.455 -2.144

Structure: C[S@](=O)[C@@H]1C[N@@]1Cc1ccccc1

13
C3H6FNOS
O 2.252 0.769 -0.601
N -1.046 -1.121 0.388
H 0.005 2.313 -0.066
H -0.672 -2.349 -1.359
C -0.181 -1.911 -0.505
F -2.314 -0.992 -0.248
H 0.534 -2.522 0.025
C -0.072 -0.441 -0.475
S 1.263 0.357 0.418
C 0.305 1.811 0.852
H 0.954 2.456 1.438
H -0.470 0.128 -1.305
H -0.558 1.502 1.440

Structure: C[S@](=O)[C@H]1C[N@]1F

13
C3H6FNOS
C -0.112 -1.568 1.123
N -1.259 -0.891 0.507
H 0.533 -2.083 0.422
S 1.181 0.591 -0.087
H -0.348 0.559 1.798
H -0.325 -2.043 2.067
H -0.590 0.995 -1.639
F -1.172 -1.079 -0.902
H 0.764 2.158 -1.781
H -0.405 2.326 -0.447
O 1.724 -0.487 -0.938
C 0.111 1.621 -1.098
C -0.101 -0.100 0.975

Structure: C[S@](=O)[C@@H]1C[N@]1F